# Interaction energies, computed (isolated molecules, molecules kept rigid in the shapes that they have in contact, zero with the same shapes far apart, from a machine-learned potential, ±0.1 kcal/mol)

## C[S@@](=O)C1C=C1 and C#N, O···H

distance (Å): energy (kcal/mol)
1.56: -5.1
1.76: -8.8
1.96: -9.7
2.16: -9.2
2.36: -8.2
2.66: -6.6
2.96: -5.1
3.46: -3.4
3.96: -2.2
4.96: -1.1
5.96: -0.6
7.96: -0.2

## NNCC(=O)O and CC#N, H···N

1.57: -3.3
1.77: -7.7
1.97: -8.6
2.17: -8.1
2.37: -7.1
2.67: -5.5
2.97: -4.2
3.47: -2.7
3.97: -1.8
4.97: -0.8
5.97: -0.5
7.97: -0.2

## CC[C@@H](C)F and CC(=O)O, F···H

1.45: -0.6
1.65: -4.4
1.85: -5.2
2.05: -4.8
2.25: -4.1
2.55: -3.0
2.85: -2.1
3.35: -1.2
3.85: -0.7
4.85: -0.3
5.85: -0.1
7.85: 0.0

## CO[C@@](C)(N)O and C, H···C

2.30: -0.6
2.50: -1.5
2.70: -1.7
2.90: -1.6
3.10: -1.4
3.40: -1.0
3.70: -0.7
4.20: -0.4
4.70: -0.2
5.70: -0.1
6.70: 0.0
8.70: 0.0

## C[C@@H]1C=N1 and CBr, C···Br

3.22: -2.0
3.42: -3.5
3.62: -3.9
3.82: -3.7
4.02: -3.3
4.32: -2.6
4.62: -2.0
5.12: -1.3
5.62: -0.8
6.62: -0.4
7.62: -0.2
9.62: -0.1

## CCOC(=O)O and CO, H···O

1.34: -3.7
1.54: -11.0
1.74: -12.5
1.94: -11.7
2.14: -10.1
2.44: -7.5
2.74: -5.4
3.24: -3.1
3.74: -1.8
4.74: -0.7
5.74: -0.3
7.74: -0.1